## Effects of one substituent (computed, gas phase, 298.15 K, from a machine-learned potential, ±0.02 eV)

### Bond dissociation enthalpy

| substituent | molecule | product | bond dissociation enthalpy (eV) |
| --- | --- | --- | --- |
| cyano | CN(C)CC(N)C#N | CN(C)C[CH]C#N + [NH2] | 3.381 |
| carbamoyl | CN(C)CC(N)C(N)=O | CN(C)C[CH]C(N)=O + [NH2] | 3.593 |
| H | CN(C)CCN | [CH2]CN(C)C + [NH2] | 3.734 |
| ethyl | CCC(N)CN(C)C | CC[CH]CN(C)C + [NH2] | 3.774 |
| fluoromethyl | CN(C)CC(N)CF | CN(C)C[CH]CF + [NH2] | 3.801 |
| methoxymethyl | COCC(N)CN(C)C | COC[CH]CN(C)C + [NH2] | 3.803 |
| cyanomethyl | CN(C)CC(N)CC#N | CN(C)C[CH]CC#N + [NH2] | 3.803 |

| substituent | molecule | product | bond dissociation enthalpy (eV) |
| --- | --- | --- | --- |
| vinyl | C=CCC(C)CC(N)=O | [CH2]C=C + C[CH]CC(N)=O | 3.209 |
| ethynyl | C#CCC(C)CC(N)=O | C#C[CH2] + C[CH]CC(N)=O | 3.421 |
| dimethylamino | CC(CC(N)=O)CN(C)C | C[CH]CC(N)=O + [CH2]N(C)C | 3.570 |
| cyclopropyl | CC(CC(N)=O)CC1CC1 | C[CH]CC(N)=O + [CH2]C1CC1 | 3.700 |
| methoxy | COCC(C)CC(N)=O | [CH2]OC + C[CH]CC(N)=O | 3.755 |
| hydroxy | CC(CO)CC(N)=O | C[CH]CC(N)=O + [CH2]O | 3.799 |
| H | CC(C)CC(N)=O | [CH3] + C[CH]CC(N)=O | 3.839 |
| trifluoromethyl | CC(CC(N)=O)CC(F)(F)F | C[CH]CC(N)=O + [CH2]C(F)(F)F | 3.943 |

### Deprotonation enthalpy

| substituent | molecule | product | deprotonation enthalpy (eV) |
| --- | --- | --- | --- |
| nitro | O=[N+]([O-])CCc1cccc(-c2ccccc2)c1 | O=[N+]([O-])[CH-]Cc1cccc(-c2ccccc2)c1 | 15.195 |
| formyl | O=CCCc1cccc(-c2ccccc2)c1 | O=C[CH-]Cc1cccc(-c2ccccc2)c1 | 15.433 |
| acetyl | CC(=O)CCc1cccc(-c2ccccc2)c1 | CC(=O)[CH-]Cc1cccc(-c2ccccc2)c1 | 15.557 |
| carboxy | O=C(O)CCc1cccc(-c2ccccc2)c1 | O=C(O)[CH-]Cc1cccc(-c2ccccc2)c1 | 15.692 |
| methylsulfonyl | CS(=O)(=O)CCc1cccc(-c2ccccc2)c1 | CS(=O)(=O)[CH-]Cc1cccc(-c2ccccc2)c1 | 15.780 |
| methoxycarbonyl | COC(=O)CCc1cccc(-c2ccccc2)c1 | COC(=O)[CH-]Cc1cccc(-c2ccccc2)c1 | 15.843 |
| carbamoyl | NC(=O)CCc1cccc(-c2ccccc2)c1 | NC(=O)[CH-]Cc1cccc(-c2ccccc2)c1 | 15.943 |
| cyano | N#CCCc1cccc(-c2ccccc2)c1 | N#C[CH-]Cc1cccc(-c2ccccc2)c1 | 15.959 |